Computed heats of reaction (isolated molecules, 298.15 K, machine-learned potential, ±3 kJ/mol):

| reaction | type | reaction enthalpy (kJ/mol) | ΔG (kJ/mol) |
| --- | --- | --- | --- |
| Oc1cccc(CCl)c1 + water, O = OCc1cccc(O)c1 + hydrogen chloride, Cl | exchange of chlorine for hydroxyl | 23.1 | 25.0 |
| Oc1cccc(CCl)c1 + chlorine, ClCl = Oc1cc(CCl)ccc1Cl + hydrogen chloride, Cl | chlorination of the aromatic ring | -127.5 | -124.6 |
| Oc1cccc(Cc2ccccc2)c1 + chlorine, ClCl = Oc1cc(Cc2ccccc2)ccc1Cl + hydrogen chloride, Cl | chlorination of the aromatic ring | -127.8 | -124.2 |
| Oc1cccc(Cc2ccccc2)c1 + nitric acid, O[N+](=O)[O-] = O=[N+]([O-])c1cccc(Cc2cccc(O)c2)c1 + water, O | nitration of the aromatic ring with nitric acid | -128.5 | -121.1 |
| Oc1cccc(Cl)c1 + nitric acid, O[N+](=O)[O-] = O=[N+]([O-])c1c(O)cccc1Cl + water, O | nitration of the aromatic ring with nitric acid | -105.4 | -97.2 |
| Oc1cccc(Cl)c1 + chlorine, ClCl = Oc1ccc(Cl)c(Cl)c1 + hydrogen chloride, Cl | chlorination of the aromatic ring | -111.5 | -109.3 |
| Sc1cccc(Cc2ccccc2)c1 + chlorine, ClCl = Sc1cccc(Cc2ccc(Cl)cc2)c1 + hydrogen chloride, Cl | chlorination of the aromatic ring | -123.0 | -119.9 |
| Sc1cccc(Cc2ccccc2)c1 + nitric acid, O[N+](=O)[O-] = O=[N+]([O-])c1cccc(Cc2cccc(S)c2)c1 + water, O | nitration of the aromatic ring with nitric acid | -128.7 | -121.1 |
| c1cc(C2CCC2)cc(C2CC2)c1 + hydrogen, [H][H] = CCCCc1cccc(C2CC2)c1 | opening of the four-membered ring with hydrogen | -142.7 | -112.7 |
| c1cc(C2CCC2)cc(C2CC2)c1 + nitric acid, O[N+](=O)[O-] = O=[N+]([O-])c1c(C2CCC2)cccc1C1CC1 + water, O | nitration of the aromatic ring with nitric acid | -118.1 | -111.7 |
| c1ccc(-c2cccc(C3CC3)c2)cc1 + chlorine, ClCl = Clc1cccc(-c2cccc(C3CC3)c2)c1 + hydrogen chloride, Cl | chlorination of the aromatic ring | -123.9 | -121.2 |
| c1ccc(-c2cccc(C3CC3)c2)cc1 + hydrogen, [H][H] = CC(C)c1cccc(-c2ccccc2)c1 | opening of the three-membered ring with hydrogen | -153.0 | -120.0 |